# Bond lengths and angles, calculated (isolated molecules, atoms numbered as in the SMILES, hydrogens last)

## C=C[C@@H]1CCC[C@H]1F

{"bond": "C1=C2", "length_angstrom": 1.332}
{"bond": "C2-C3", "length_angstrom": 1.491}
{"bond": "C3-C4", "length_angstrom": 1.539}
{"bond": "C4-C5", "length_angstrom": 1.552}
{"bond": "C5-C6", "length_angstrom": 1.535}
{"bond": "C6-C7", "length_angstrom": 1.515}
{"bond": "C7-F8", "length_angstrom": 1.385}
{"bond": "C7-C3", "length_angstrom": 1.524}
{"bond": "C1-H9", "length_angstrom": 1.080}
{"bond": "C1-H10", "length_angstrom": 1.082}
{"bond": "C2-H11", "length_angstrom": 1.087}
{"bond": "C3-H12", "length_angstrom": 1.094}
{"bond": "C4-H13", "length_angstrom": 1.091}
{"bond": "C4-H14", "length_angstrom": 1.088}
{"bond": "C5-H15", "length_angstrom": 1.089}
{"bond": "C5-H16", "length_angstrom": 1.087}
{"bond": "C6-H17", "length_angstrom": 1.091}
{"bond": "C6-H18", "length_angstrom": 1.088}
{"bond": "C7-H19", "length_angstrom": 1.094}

{"angle": "C1-C2-C3", "value_degrees": 124.7}
{"angle": "C2-C3-C4", "value_degrees": 114.2}
{"angle": "C2-C3-C7", "value_degrees": 114.2}
{"angle": "C4-C3-C7", "value_degrees": 102.1}
{"angle": "C3-C4-C5", "value_degrees": 106.2}
{"angle": "C4-C5-C6", "value_degrees": 105.6}
{"angle": "C5-C6-C7", "value_degrees": 103.2}
{"angle": "C6-C7-F8", "value_degrees": 112.2}
{"angle": "C6-C7-C3", "value_degrees": 104.0}
{"angle": "F8-C7-C3", "value_degrees": 111.8}

## C[C@@](N)(O)CBr

{"bond": "C1-C2", "length_angstrom": 1.518}
{"bond": "C2-N3", "length_angstrom": 1.442}
{"bond": "C2-O4", "length_angstrom": 1.422}
{"bond": "C2-C5", "length_angstrom": 1.522}
{"bond": "C5-Br6", "length_angstrom": 1.951}
{"bond": "C1-H7", "length_angstrom": 1.087}
{"bond": "C1-H8", "length_angstrom": 1.087}
{"bond": "C1-H9", "length_angstrom": 1.089}
{"bond": "N3-H10", "length_angstrom": 1.012}
{"bond": "N3-H11", "length_angstrom": 1.011}
{"bond": "O4-H12", "length_angstrom": 0.963}
{"bond": "C5-H13", "length_angstrom": 1.084}
{"bond": "C5-H14", "length_angstrom": 1.084}

{"angle": "C1-C2-N3", "value_degrees": 109.2}
{"angle": "C1-C2-O4", "value_degrees": 105.4}
{"angle": "C1-C2-C5", "value_degrees": 108.6}
{"angle": "N3-C2-O4", "value_degrees": 114.2}
{"angle": "N3-C2-C5", "value_degrees": 109.1}
{"angle": "O4-C2-C5", "value_degrees": 110.2}
{"angle": "C2-C5-Br6", "value_degrees": 111.6}

## CC(=O)CC[C@@H](CN)c1ccc(C#N)cc1

{"bond": "C1-C2", "length_angstrom": 1.506}
{"bond": "C2=O3", "length_angstrom": 1.212}
{"bond": "C2-C4", "length_angstrom": 1.514}
{"bond": "C4-C5", "length_angstrom": 1.520}
{"bond": "C5-C6", "length_angstrom": 1.533}
{"bond": "C6-C7", "length_angstrom": 1.535}
{"bond": "C7-N8", "length_angstrom": 1.454}
{"bond": "C6-C9", "length_angstrom": 1.508}
{"bond": "C9:C10", "length_angstrom": 1.399}
{"bond": "C10:C11", "length_angstrom": 1.386}
{"bond": "C11:C12", "length_angstrom": 1.397}
{"bond": "C12-C13", "length_angstrom": 1.434}
{"bond": "C13#N14", "length_angstrom": 1.158}
{"bond": "C12:C15", "length_angstrom": 1.394}
{"bond": "C15:C16", "length_angstrom": 1.389}
{"bond": "C16:C9", "length_angstrom": 1.395}
{"bond": "C1-H17", "length_angstrom": 1.091}
{"bond": "C1-H18", "length_angstrom": 1.090}
{"bond": "C1-H19", "length_angstrom": 1.085}
{"bond": "C4-H20", "length_angstrom": 1.094}
{"bond": "C4-H21", "length_angstrom": 1.093}
{"bond": "C5-H22", "length_angstrom": 1.091}
{"bond": "C5-H23", "length_angstrom": 1.093}
{"bond": "C6-H24", "length_angstrom": 1.092}
{"bond": "C7-H25", "length_angstrom": 1.093}
{"bond": "C7-H26", "length_angstrom": 1.091}
{"bond": "N8-H27", "length_angstrom": 1.012}
{"bond": "N8-H28", "length_angstrom": 1.011}
{"bond": "C10-H29", "length_angstrom": 1.082}
{"bond": "C11-H30", "length_angstrom": 1.080}
{"bond": "C15-H31", "length_angstrom": 1.080}
{"bond": "C16-H32", "length_angstrom": 1.082}

{"angle": "C1-C2-O3", "value_degrees": 121.8}
{"angle": "C1-C2-C4", "value_degrees": 116.2}
{"angle": "O3-C2-C4", "value_degrees": 122.0}
{"angle": "C2-C4-C5", "value_degrees": 114.0}
{"angle": "C4-C5-C6", "value_degrees": 114.0}
{"angle": "C5-C6-C7", "value_degrees": 109.9}
{"angle": "C5-C6-C9", "value_degrees": 111.8}
{"angle": "C7-C6-C9", "value_degrees": 111.5}
{"angle": "C6-C7-N8", "value_degrees": 116.3}
{"angle": "C6-C9-C10", "value_degrees": 120.9}
{"angle": "C6-C9-C16", "value_degrees": 120.7}
{"angle": "C10-C9-C16", "value_degrees": 118.4}
{"angle": "C9-C10-C11", "value_degrees": 121.1}
{"angle": "C10-C11-C12", "value_degrees": 119.7}

## O=C(N[C@@H]1CCCc2cn[nH]c21)c1ccccc1

{"bond": "O1=C2", "length_angstrom": 1.226}
{"bond": "C2-N3", "length_angstrom": 1.356}
{"bond": "N3-C4", "length_angstrom": 1.462}
{"bond": "C4-C5", "length_angstrom": 1.531}
{"bond": "C5-C6", "length_angstrom": 1.530}
{"bond": "C6-C7", "length_angstrom": 1.531}
{"bond": "C7-C8", "length_angstrom": 1.495}
{"bond": "C8:C9", "length_angstrom": 1.410}
{"bond": "C9:N10", "length_angstrom": 1.332}
{"bond": "N10:N11", "length_angstrom": 1.342}
{"bond": "N11:C12", "length_angstrom": 1.351}
{"bond": "C2-C13", "length_angstrom": 1.493}
{"bond": "C13:C14", "length_angstrom": 1.395}
{"bond": "C14:C15", "length_angstrom": 1.390}
{"bond": "C15:C16", "length_angstrom": 1.390}
{"bond": "C16:C17", "length_angstrom": 1.392}
{"bond": "C17:C18", "length_angstrom": 1.388}
{"bond": "C12-C4", "length_angstrom": 1.494}
{"bond": "C18:C13", "length_angstrom": 1.394}
{"bond": "C12:C8", "length_angstrom": 1.377}
{"bond": "N3-H19", "length_angstrom": 1.005}
{"bond": "C4-H20", "length_angstrom": 1.090}
{"bond": "C5-H21", "length_angstrom": 1.091}
{"bond": "C5-H22", "length_angstrom": 1.092}
{"bond": "C6-H23", "length_angstrom": 1.094}
{"bond": "C6-H24", "length_angstrom": 1.090}
{"bond": "C7-H25", "length_angstrom": 1.094}
{"bond": "C7-H26", "length_angstrom": 1.090}
{"bond": "C9-H27", "length_angstrom": 1.077}
{"bond": "N11-H28", "length_angstrom": 1.007}
{"bond": "C14-H29", "length_angstrom": 1.082}
{"bond": "C15-H30", "length_angstrom": 1.081}
{"bond": "C16-H31", "length_angstrom": 1.081}
{"bond": "C17-H32", "length_angstrom": 1.081}
{"bond": "C18-H33", "length_angstrom": 1.080}

{"angle": "O1-C2-N3", "value_degrees": 121.8}
{"angle": "O1-C2-C13", "value_degrees": 121.7}
{"angle": "N3-C2-C13", "value_degrees": 116.5}
{"angle": "C2-N3-C4", "value_degrees": 120.2}
{"angle": "N3-C4-C5", "value_degrees": 110.2}
{"angle": "N3-C4-C12", "value_degrees": 112.4}
{"angle": "C5-C4-C12", "value_degrees": 108.1}
{"angle": "C4-C5-C6", "value_degrees": 112.8}
{"angle": "C5-C6-C7", "value_degrees": 111.2}
{"angle": "C6-C7-C8", "value_degrees": 109.0}
{"angle": "C7-C8-C9", "value_degrees": 133.3}
{"angle": "C7-C8-C12", "value_degrees": 122.6}
{"angle": "C9-C8-C12", "value_degrees": 104.1}
{"angle": "C8-C9-N10", "value_degrees": 111.7}

## O=C(Nc1ccccc1/C=C/[C@@H]1CS[C@H]2CC[C@@H]12)c1ccncc1

{"bond": "O1=C2", "length_angstrom": 1.217}
{"bond": "C2-N3", "length_angstrom": 1.365}
{"bond": "N3-C4", "length_angstrom": 1.409}
{"bond": "C4:C5", "length_angstrom": 1.394}
{"bond": "C5:C6", "length_angstrom": 1.390}
{"bond": "C6:C7", "length_angstrom": 1.390}
{"bond": "C7:C8", "length_angstrom": 1.388}
{"bond": "C8:C9", "length_angstrom": 1.394}
{"bond": "C9-C10", "length_angstrom": 1.472}
{"bond": "C10=C11", "length_angstrom": 1.336}
{"bond": "C11-C12", "length_angstrom": 1.500}
{"bond": "C12-C13", "length_angstrom": 1.540}
{"bond": "C13-S14", "length_angstrom": 1.815}
{"bond": "S14-C15", "length_angstrom": 1.811}
{"bond": "C15-C16", "length_angstrom": 1.545}
{"bond": "C16-C17", "length_angstrom": 1.547}
{"bond": "C17-C18", "length_angstrom": 1.549}
{"bond": "C2-C19", "length_angstrom": 1.502}
{"bond": "C19:C20", "length_angstrom": 1.391}
{"bond": "C20:C21", "length_angstrom": 1.388}
{"bond": "C21:N22", "length_angstrom": 1.337}
{"bond": "N22:C23", "length_angstrom": 1.334}
{"bond": "C23:C24", "length_angstrom": 1.391}
{"bond": "C9:C4", "length_angstrom": 1.405}
{"bond": "C18-C12", "length_angstrom": 1.520}
{"bond": "C24:C19", "length_angstrom": 1.392}
{"bond": "C18-C15", "length_angstrom": 1.560}
{"bond": "N3-H25", "length_angstrom": 1.007}
{"bond": "C5-H26", "length_angstrom": 1.077}
{"bond": "C6-H27", "length_angstrom": 1.081}
{"bond": "C7-H28", "length_angstrom": 1.080}
{"bond": "C8-H29", "length_angstrom": 1.082}
{"bond": "C10-H30", "length_angstrom": 1.086}
{"bond": "C11-H31", "length_angstrom": 1.086}
{"bond": "C12-H32", "length_angstrom": 1.094}
{"bond": "C13-H33", "length_angstrom": 1.088}
{"bond": "C13-H34", "length_angstrom": 1.089}
{"bond": "C15-H35", "length_angstrom": 1.089}
{"bond": "C16-H36", "length_angstrom": 1.087}
{"bond": "C16-H37", "length_angstrom": 1.089}
{"bond": "C17-H38", "length_angstrom": 1.087}
{"bond": "C17-H39", "length_angstrom": 1.089}
{"bond": "C18-H40", "length_angstrom": 1.089}
{"bond": "C20-H41", "length_angstrom": 1.080}
{"bond": "C21-H42", "length_angstrom": 1.082}
{"bond": "C23-H43", "length_angstrom": 1.082}
{"bond": "C24-H44", "length_angstrom": 1.082}

{"angle": "O1-C2-N3", "value_degrees": 124.2}
{"angle": "O1-C2-C19", "value_degrees": 121.0}
{"angle": "N3-C2-C19", "value_degrees": 114.7}
{"angle": "C2-N3-C4", "value_degrees": 127.1}
{"angle": "N3-C4-C5", "value_degrees": 122.3}
{"angle": "N3-C4-C9", "value_degrees": 117.1}
{"angle": "C5-C4-C9", "value_degrees": 120.5}
{"angle": "C4-C5-C6", "value_degrees": 119.5}
{"angle": "C5-C6-C7", "value_degrees": 120.7}
{"angle": "C6-C7-C8", "value_degrees": 119.5}
{"angle": "C7-C8-C9", "value_degrees": 121.0}
{"angle": "C8-C9-C10", "value_degrees": 121.5}
{"angle": "C8-C9-C4", "value_degrees": 118.8}
{"angle": "C10-C9-C4", "value_degrees": 119.7}

## O=C(Nc1ccccc1/C=C/[C@@H]1CS[C@H]2CC[C@H]12)c1ccncc1

{"bond": "O1=C2", "length_angstrom": 1.217}
{"bond": "C2-N3", "length_angstrom": 1.365}
{"bond": "N3-C4", "length_angstrom": 1.406}
{"bond": "C4:C5", "length_angstrom": 1.394}
{"bond": "C5:C6", "length_angstrom": 1.390}
{"bond": "C6:C7", "length_angstrom": 1.389}
{"bond": "C7:C8", "length_angstrom": 1.389}
{"bond": "C8:C9", "length_angstrom": 1.393}
{"bond": "C9-C10", "length_angstrom": 1.473}
{"bond": "C10=C11", "length_angstrom": 1.337}
{"bond": "C11-C12", "length_angstrom": 1.498}
{"bond": "C12-C13", "length_angstrom": 1.553}
{"bond": "C13-S14", "length_angstrom": 1.865}
{"bond": "S14-C15", "length_angstrom": 1.803}
{"bond": "C15-C16", "length_angstrom": 1.546}
{"bond": "C16-C17", "length_angstrom": 1.566}
{"bond": "C17-C18", "length_angstrom": 1.549}
{"bond": "C2-C19", "length_angstrom": 1.503}
{"bond": "C19:C20", "length_angstrom": 1.391}
{"bond": "C20:C21", "length_angstrom": 1.388}
{"bond": "C21:N22", "length_angstrom": 1.337}
{"bond": "N22:C23", "length_angstrom": 1.334}
{"bond": "C23:C24", "length_angstrom": 1.391}
{"bond": "C9:C4", "length_angstrom": 1.408}
{"bond": "C18-C12", "length_angstrom": 1.527}
{"bond": "C24:C19", "length_angstrom": 1.392}
{"bond": "C18-C15", "length_angstrom": 1.508}
{"bond": "N3-H25", "length_angstrom": 1.005}
{"bond": "C5-H26", "length_angstrom": 1.077}
{"bond": "C6-H27", "length_angstrom": 1.081}
{"bond": "C7-H28", "length_angstrom": 1.080}
{"bond": "C8-H29", "length_angstrom": 1.082}
{"bond": "C10-H30", "length_angstrom": 1.087}
{"bond": "C11-H31", "length_angstrom": 1.086}
{"bond": "C12-H32", "length_angstrom": 1.092}
{"bond": "C13-H33", "length_angstrom": 1.088}
{"bond": "C13-H34", "length_angstrom": 1.087}
{"bond": "C15-H35", "length_angstrom": 1.092}
{"bond": "C16-H36", "length_angstrom": 1.086}
{"bond": "C16-H37", "length_angstrom": 1.088}
{"bond": "C17-H38", "length_angstrom": 1.089}
{"bond": "C17-H39", "length_angstrom": 1.086}
{"bond": "C18-H40", "length_angstrom": 1.094}
{"bond": "C20-H41", "length_angstrom": 1.080}
{"bond": "C21-H42", "length_angstrom": 1.082}
{"bond": "C23-H43", "length_angstrom": 1.083}
{"bond": "C24-H44", "length_angstrom": 1.083}

{"angle": "O1-C2-N3", "value_degrees": 124.7}
{"angle": "O1-C2-C19", "value_degrees": 121.2}
{"angle": "N3-C2-C19", "value_degrees": 114.1}
{"angle": "C2-N3-C4", "value_degrees": 128.8}
{"angle": "N3-C4-C5", "value_degrees": 122.9}
{"angle": "N3-C4-C9", "value_degrees": 116.7}
{"angle": "C5-C4-C9", "value_degrees": 120.4}
{"angle": "C4-C5-C6", "value_degrees": 119.4}
{"angle": "C5-C6-C7", "value_degrees": 120.9}
{"angle": "C6-C7-C8", "value_degrees": 119.4}
{"angle": "C7-C8-C9", "value_degrees": 121.1}
{"angle": "C8-C9-C10", "value_degrees": 120.9}
{"angle": "C8-C9-C4", "value_degrees": 118.8}
{"angle": "C10-C9-C4", "value_degrees": 120.3}